**Isomers of C9H7NO5S, computed (gas phase, 298.15 K, ±0.7 kcal/mol)**

isomer: ΔH relative to the lowest isomer listed (kcal/mol)
- CS(=O)(=O)c1cc2ccc([N+](=O)[O-])cc2o1: 0.0
- CS(=O)(=O)c1ccc2cc([N+](=O)[O-])oc2c1: 1.6
- C[S@@](=O)C(=O)C(=O)c1ccc([N+](=O)[O-])cc1: 14.9